Calculated conformers of C=CN(C(N)=O)C(=O)O (gas phase, atoms numbered as in the SMILES, hydrogens last, ±0.1 kcal/mol)

conformer: shape, relative energy (kcal/mol)
1: C1-C2-N3-C4 55°; C2-N3-C4-N5 1°; N3-C4-N5-H13 172°; C2-N3-C7-O8 2°; N3-C7-O9-H15 0°; hydrogen bond O9-H···O6 1.59 Å, 0.00
2: C1-C2-N3-C4 131°; C2-N3-C4-N5 -9°; N3-C4-N5-H13 -23°; C2-N3-C7-O8 6°; N3-C7-O9-H15 2°; hydrogen bond O9-H···O6 1.60 Å, 1.35
3: C1-C2-N3-C4 137°; C2-N3-C4-N5 177°; N3-C4-N5-H13 179°; C2-N3-C7-O8 178°; N3-C7-O9-H15 -179°; hydrogen bond N5-H···O8 1.85 Å, 1.83
4: C1-C2-N3-C4 42°; C2-N3-C4-N5 -177°; N3-C4-N5-H13 -8°; C2-N3-C7-O8 -177°; N3-C7-O9-H15 -180°; hydrogen bond N5-H···O8 1.84 Å, 2.09
5: C1-C2-N3-C4 -180°; C2-N3-C4-N5 -166°; N3-C4-N5-H13 -17°; C2-N3-C7-O8 7°; N3-C7-O9-H15 -180°, 5.14